**Proton affinities of CC(CC#N)S(C)(=O)=O, computed (isolated molecules, 298.15 K, ±0.5 kcal/mol)**

| ion formed | atom | proton affinity (kcal/mol) |
| --- | --- | --- |
| CC(CC#N)S(C)(=O)=[OH+] | O | 192.9 |
| CC(CC#[NH+])S(C)(=O)=O | N | 191.6 |